## Bond strengths of O=[N+]([O-])C1C=CNC=C1 (computed, gas phase, 298.15 K, ±2 kJ/mol)

| bond | radicals formed | bond dissociation enthalpy (kJ/mol) |
| --- | --- | --- |
| C-H | O=[N+]([O-])[C]1C=CNC=C1 + [H] | 280 |
| C-H | O=[N+]([O-])C1[C]=CNC=C1 + [H] | 480 |
| C-H | O=[N+]([O-])C1C=[C]NC=C1 + [H] | 473 |
| N-H | O=[N+]([O-])C1C=C[N]C=C1 + [H] | 371 |
| C-N | O=[N+][O-] + [CH]1C=CNC=C1 | 155 |